Electron affinities of radicals, computed (gas phase, 298.15 K, machine-learned potential, ±0.02 eV)

| radical | anion | electron affinity (eV) |
| --- | --- | --- |
| COCC1[N]C1C(C)=O | COCC1[N-]C1C(C)=O | 1.543 |
| COCC1N[C]1C(C)=O | COCC1N[C-]1C(C)=O | 1.691 |
| [CH2]C(=O)C1NC1COC | [CH2-]C(=O)C1NC1COC | 2.266 |
| COCC1[N]C1CCl | COCC1[N-]C1CCl | 1.704 |
| COCC1[N]C1N(C)C | COCC1[N-]C1N(C)C | 1.396 |
| COCC1[N]C1[N+](=O)[O-] | COCC1[N-]C1[N+](=O)[O-] | 2.469 |